Geometry and vibrations of CN[C@H]1CC[C@@]1(Br)SC, C6H12BrNS, calculated (isolated molecules, Å, at the energy minimum):

Frequencies (harmonic, cm-1): 85, 91, 109, 158, 167, 179, 190, 242, 258, 274, 300, 395, 448, 535, 637, 730, 749, 770, 827, 904, 944, 975, 980, 998, 1039, 1053, 1083, 1118, 1163, 1184, 1216, 1236, 1261, 1273, 1299, 1356, 1374, 1463, 1471, 1479, 1490, 1496, 1500, 1506, 1530, 3006, 3050, 3065, 3082, 3084, 3085, 3127, 3140, 3143, 3151, 3152, 3531
Zero-point energy: 461 kJ/mol
Entropy at 298.15 K (vibrations below 60 cm^-1 counted as 60): 436.1 J/(mol K)
Rotational constants (GHz): 1.072, 0.838, 0.702

21
C6H12BrNS
H 2.64 -0.90 -2.59
H 0.43 2.20 0.41
H 0.20 -2.03 1.74
Br -1.46 -1.68 -1.15
C -0.36 -0.16 -0.54
H 0.51 -1.44 3.39
H -0.15 1.59 -1.94
H -1.14 -1.46 2.75
H 0.99 -1.54 -2.78
H -1.81 1.19 -1.43
H -1.30 2.55 0.60
H 1.30 0.21 -2.94
C -0.09 -1.29 2.49
C -0.77 1.20 -1.13
C -0.58 1.81 0.28
C 1.58 -0.71 -2.42
H 1.03 0.32 1.90
H -1.76 0.17 1.07
S 1.39 -0.53 -0.64
N 0.05 0.09 2.04
C -0.71 0.40 0.88